Proton affinities, computed (gas phase, 298.15 K, from a machine-learned potential, ±2 kJ/mol):

CCCC=CC(=O)CC(N)=O

ion formed: atom, proton affinity (kJ/mol)
- CCCC=CC(=O)CC(N)=[OH+]: O, 919.6

COCC(CC=O)c1ccc([N+](=O)[O-])cc1

- C[OH+]CC(CC=O)c1ccc([N+](=O)[O-])cc1: O, 868.0

COC(=O)c1ccnc(CN)c1

- COC(=O)c1cc[nH+]c(CN)c1: N, 972.3
- COC(=O)c1ccnc(C[NH3+])c1: N, 949.4
- COC(=[OH+])c1ccnc(CN)c1: O, 837.1
- C[OH+]C(=O)c1ccnc(CN)c1: O, 742.4

NCC1CCC(N)CC1C(F)(F)F

- NCC1CCC([NH3+])CC1C(F)(F)F: N, 952.6
- NC1CCC(C[NH3+])C(C(F)(F)F)C1: N, 936.1

c1ccc(OC2COOC2)cc1

- c1ccc([OH+]C2COOC2)cc1: O, 782.5
- c1ccc(OC2CO[OH+]C2)cc1: O, 772.3